A relaxed molecule, calculated positions (Å). Atoms in the order of the SMILES, hydrogens last

CC(=S)C(=O)O

atom,x (Å),y (Å),z (Å)
C1,-0.403,0.257,1.346
C2,-0.051,0.453,-0.087
S3,-0.075,1.876,-0.863
C4,0.353,-0.821,-0.819
O5,0.369,-1.879,-0.251
O6,0.679,-0.686,-2.101
H7,-1.220,-0.461,1.422
H8,0.442,-0.192,1.869
H9,-0.680,1.197,1.810
H10,0.587,0.256,-2.327

Double bonds: C2=S3, C4=O5